# Electron affinities of radicals (computed, gas phase, 298.15 K, ±0.6 kcal/mol)

radical	anion	electron affinity (kcal/mol)
[CH2]C(=O)NCC(=O)c1cccc(C(C)C)c1	[CH2-]C(=O)NCC(=O)c1cccc(C(C)C)c1	42.4
CC(=O)[N]CC(=O)c1cccc(C(C)C)c1	CC(=O)[N-]CC(=O)c1cccc(C(C)C)c1	73.2
CC(=O)N[CH]C(=O)c1cccc(C(C)C)c1	CC(=O)N[CH-]C(=O)c1cccc(C(C)C)c1	47.1
[CH2]C(=O)NCC(=O)c1cccc(C(N)=O)c1	[CH2-]C(=O)NCC(=O)c1cccc(C(N)=O)c1	57.8
CC(=O)[N]CC(=O)c1cccc(C(N)=O)c1	CC(=O)[N-]CC(=O)c1cccc(C(N)=O)c1	85.9
CC(=O)N[CH]C(=O)c1cccc(C(N)=O)c1	CC(=O)N[CH-]C(=O)c1cccc(C(N)=O)c1	53.3
CC(=O)NCC(=O)c1cccc(C([NH])=O)c1	CC(=O)NCC(=O)c1cccc(C([NH-])=O)c1	79.1
[CH2]C(=O)NCC(=O)c1cccc(C2CC2)c1	[CH2-]C(=O)NCC(=O)c1cccc(C2CC2)c1	46.7
CC(=O)[N]CC(=O)c1cccc(C2CC2)c1	CC(=O)[N-]CC(=O)c1cccc(C2CC2)c1	74.2
CC(=O)N[CH]C(=O)c1cccc(C2CC2)c1	CC(=O)N[CH-]C(=O)c1cccc(C2CC2)c1	47.5
[CH2]C(=O)NCC(=O)c1cccc(C=O)c1	[CH2-]C(=O)NCC(=O)c1cccc(C=O)c1	47.1
CC(=O)[N]CC(=O)c1cccc(C=O)c1	CC(=O)[N-]CC(=O)c1cccc(C=O)c1	79.6
CC(=O)N[CH]C(=O)c1cccc(C=O)c1	CC(=O)N[CH-]C(=O)c1cccc(C=O)c1	54.0
[CH2]C(=O)NCC(=O)c1cccc(CN)c1	[CH2-]C(=O)NCC(=O)c1cccc(CN)c1	49.7
CC(=O)[N]CC(=O)c1cccc(CN)c1	CC(=O)[N-]CC(=O)c1cccc(CN)c1	72.7
CC(=O)N[CH]C(=O)c1cccc(CN)c1	CC(=O)N[CH-]C(=O)c1cccc(CN)c1	48.7
CC(=O)NCC(=O)c1cccc(C[NH])c1	CC(=O)NCC(=O)c1cccc(C[NH-])c1	32.5
[CH2]C(=O)NCC(=O)c1cccc(CO)c1	[CH2-]C(=O)NCC(=O)c1cccc(CO)c1	52.9
CC(=O)[N]CC(=O)c1cccc(CO)c1	CC(=O)[N-]CC(=O)c1cccc(CO)c1	75.3
CC(=O)N[CH]C(=O)c1cccc(CO)c1	CC(=O)N[CH-]C(=O)c1cccc(CO)c1	50.1
CC(=O)NCC(=O)c1cccc(C[O])c1	CC(=O)NCC(=O)c1cccc(C[O-])c1	58.0
[CH2]C(=O)NCC(=O)c1cccc(Cl)c1	[CH2-]C(=O)NCC(=O)c1cccc(Cl)c1	47.1
CC(=O)[N]CC(=O)c1cccc(Cl)c1	CC(=O)[N-]CC(=O)c1cccc(Cl)c1	78.0
CC(=O)N[CH]C(=O)c1cccc(Cl)c1	CC(=O)N[CH-]C(=O)c1cccc(Cl)c1	51.8
[CH2]C(=O)NCC(=O)c1cccc(F)c1	[CH2-]C(=O)NCC(=O)c1cccc(F)c1	44.6
CC(=O)[N]CC(=O)c1cccc(F)c1	CC(=O)[N-]CC(=O)c1cccc(F)c1	75.3
CC(=O)N[CH]C(=O)c1cccc(F)c1	CC(=O)N[CH-]C(=O)c1cccc(F)c1	51.1